Enthalpies of isomers (calculated, isolated molecules, 298.15 K)

**C11H16S2 (±0.6 kcal/mol)**

isomer: relative enthalpy (kcal/mol)
CCCSSCc1ccc(C)cc1: 0.0
C(#C[C@@H]1CCCCS1)[C@H]1CCSC1: 43.2

**C14H22N2O3S (±0.3 kcal/mol)**

O/N=C/[C@@H]1CCO[C@@H]1/C=C/[C@H]1CC[C@@H]2N[C@@H](O)S[C@H]2C1: 0.0
O/N=C/[C@@H]1CCO[C@H]1/C=C/[C@@H]1CC[C@@H]2N[C@@H](O)S[C@H]2C1: 2.2
O/N=C/[C@@H]1CCO[C@H]1/C=C\[C@H]1CC[C@@H]2N[C@@H](O)S[C@@H]2C1: 4.6
O/N=C/[C@@H]1CCO[C@H]1/C=C\[C@@H]1CC[C@H]2N[C@@H](O)S[C@H]2C1: 5.1

**C9H17NO (±0.2 kcal/mol)**

C1CC[C@@H]2CNC[C@H]2COC1: 0.0
C1CC[C@@H]2CNC[C@@H]2COC1: 0.6

**C18H19NO3 (±0.9 kcal/mol)**

COc1cc(CCc2ccccc2)c(C(N)=O)cc1C(C)=O: 0.0
O=C(Nc1ccc2ccccc2c1)[C@@H]1CO[C@H]2CCO[C@H]2C1: 3.5
Cc1cnoc1OC(=O)[C@@H]1CCC[C@H]2c3ccccc3C[C@@H]12: 28.6
CC(C)(COC(=O)c1ccccc1)c1ccccc1/C=N/O: 38.7
O/N=C/[C@@H]1Cc2cccc([C@H](O)COc3ccccc3)c2C1: 51.7
C/C(=C\c1cccc([C@@H](C)COc2ccccc2)c1)[N+](=O)[O-]: 83.2

**C13H12 (±0.6 kcal/mol)**

CC#CC1=C[C@@H]1c1ccc(C)cc1: 0.0
C#CC[C@@H]1C=C1Cc1ccccc1: 8.9

**C18H19N3O2 (±0.3 kcal/mol)**

O=Cc1cc(C=O)c2cnc(/C=C/N3CCCCCC3)cc2n1: 0.0
O=Cc1cc(C=O)c2cnc(/C=C\N3CCCCCC3)cc2n1: 7.0

**C13H22BN3O4S (±0.3 kcal/mol)**

CCO[C@@H]1CCS[C@@](OC2(Nc3cn[nH]c3)CC2)(B(O)O)C1: 0.0
CCO[C@@H]1CCS[C@](OC2(Nc3cn[nH]c3)CC2)(B(O)O)C1: 1.3

**C16H18 (±0.3 kcal/mol)**

C=C(C)[C@H]1C=C[C@@H](Cc2ccccc2)C=C1: 0.0
C=C(C)[C@H]1C=C[C@H](Cc2ccccc2)C=C1: 1.1